Computed acidities (gas phase, 298.15 K, machine-learned potential, ±0.5 kcal/mol)

NCC(=O)NCCF

ion formed,atom,deprotonation enthalpy (kcal/mol)
NCC(=O)[N-]CCF,N,353.1
N[CH-]C(=O)NCCF,C,373.7

Fc1ccnc(S)c1

ion formed,atom,deprotonation enthalpy (kcal/mol)
Fc1ccnc([S-])c1,S,335.6

CCNC(=O)CON=O

ion formed,atom,deprotonation enthalpy (kcal/mol)
CC[N-]C(=O)CON=O,N,352.6
CCNC(=O)[CH-]ON=O,C,365.9

CCc1cc(S)n[nH]1

ion formed,atom,deprotonation enthalpy (kcal/mol)
CCc1cc([S-])n[nH]1,S,346.2
CCc1cc(S)n[n-]1,N,347.1

C=COC(C=C)C(N)=O

ion formed,atom,deprotonation enthalpy (kcal/mol)
C=CO[C-](C=C)C(N)=O,C,354.1
C=COC(C=C)C([NH-])=O,N,354.7

N#Cc1cc(N)on1

ion formed,atom,deprotonation enthalpy (kcal/mol)
N#Cc1cc([NH-])on1,N,338.0

OCCOCC1CC1

ion formed,atom,deprotonation enthalpy (kcal/mol)
[O-]CCOCC1CC1,O,371.9

C#CCCCCCl

ion formed,atom,deprotonation enthalpy (kcal/mol)
[C-]#CCCCCCl,C,375.3

[N-]=[N+]=CCC(O)CO

ion formed,atom,deprotonation enthalpy (kcal/mol)
[N-]=[N+]=CCC([O-])CO,O,355.1
[N-]=[N+]=CCC(O)C[O-],O,358.3